Bonds broken and formed (calculated, gas phase, 298.15 K, bond dissociation enthalpies in kJ/mol, from a machine-learned potential, ±2 kJ/mol)

C=CC(=O)CC(=O)SC + methane (C) -> C=C(C)C(=O)CC(=O)SC + hydrogen ([H][H])
Broken: C-H in C=CC(=O)CC(=O)SC 454.6, C-H in methane (C) 438.0
Formed: C-C in C=C(C)C(=O)CC(=O)SC 421.0, H-H in hydrogen ([H][H]) 435.4
ΔH = 892.6 - 856.4 = 36.2 kJ/mol

CC(C)(C)c1cccc([N+](=O)[O-])c1 + chlorine (ClCl) -> CC(C)(C)c1ccc(Cl)c([N+](=O)[O-])c1 + hydrogen chloride (Cl)
Broken: C-H in CC(C)(C)c1cccc([N+](=O)[O-])c1 484.6, Cl-Cl in chlorine (ClCl) 242.0
Formed: C-Cl in CC(C)(C)c1ccc(Cl)c([N+](=O)[O-])c1 389.2, H-Cl in hydrogen chloride (Cl) 431.1
ΔH = 726.6 - 820.3 = -93.7 kJ/mol

isopropylcyclopentane (CC(C)C1CCCC1) + hydrogen fluoride (F) -> CC(C)C1CCCC1F + hydrogen ([H][H])
Broken: C-H in isopropylcyclopentane (CC(C)C1CCCC1) 403.2, F-H in hydrogen fluoride (F) 570.3
Formed: C-F in CC(C)C1CCCC1F 471.7, H-H in hydrogen ([H][H]) 435.4
ΔH = 973.5 - 907.1 = 66.4 kJ/mol